Computed reaction energies (gas phase, 298.15 K, ±1 kcal/mol)

reaction                                                                        type                                reaction enthalpy (kcal/mol)
C#CCOC(=O)c1cccc(-c2ccccc2)c1 + ClCl -> C#CCOC(=O)c1cccc(-c2ccccc2Cl)c1 + Cl    chlorination of the aromatic ring   -27.7
C#CCOC(=O)c1cccc(-c2ccccc2)c1 + ClCl -> C#CC(Cl)OC(=O)c1cccc(-c2ccccc2)c1 + Cl  chlorination of a saturated carbon  -26.5